**Geometry and vibrations of CC(C)(C)[C@]1(CN)CC[C@](N)(C(N)=O)[C@](C)(CCl)[C@@H]1C#CB(O)O, C16H29BClN3O3 (computed, gas phase, Å, at the energy minimum)**

Vibrational wavenumbers, cm⁻¹: 10, 28, 36, 49, 84, 93, 116, 131, 137, 152, 166, 178, 185, 200, 204, 216, 225, 246, 264, 279, 288, 293, 301, 310, 319, 328, 341, 349, 358, 367, 374, 382, 398, 411, 420, 428, 440, 451, 464, 469, 497, 508, 511, 541, 558, 581, 584, 597, 612, 661, 661, 681, 697, 744, 759, 792, 816, 825, 854, 879, 900, 928, 938, 946, 955, 962, 967, 976, 997, 1011, 1015, 1024, 1027, 1047, 1064, 1080, 1089, 1103, 1111, 1126, 1131, 1145, 1161, 1187, 1212, 1229, 1245, 1252, 1270, 1278, 1290, 1297, 1316, 1334, 1335, 1351, 1358, 1370, 1387, 1387, 1405, 1408, 1413, 1421, 1427, 1439, 1444, 1469, 1488, 1491, 1493, 1500, 1503, 1508, 1510, 1515, 1523, 1526, 1534, 1595, 1661, 1690, 1756, 2242, 3030, 3035, 3039, 3040, 3042, 3047, 3061, 3070, 3088, 3090, 3103, 3105, 3110, 3112, 3118, 3126, 3148, 3150, 3152, 3162, 3186, 3444, 3503, 3525, 3583, 3588, 3734, 3894, 3901
Zero-point energy: 1201.0 kJ/mol
Entropy at 298.15 K (vibrations below 60 cm^-1 counted as 60): 701.8 J/(mol K)
Rotational constants (GHz): 0.269, 0.186, 0.143

53
C16H29BClN3O3
B 2.5630 2.9281 2.3867
H 0.9727 -0.4845 2.9538
H 1.7289 2.4520 4.0692
Cl -1.8896 -0.7297 3.4170
H 0.6543 0.3552 -3.2337
C 1.2756 0.9912 0.9145
C -1.2220 2.4292 -0.2135
C -0.1781 -1.0082 1.1997
C 1.8529 1.8314 1.5750
H -2.3952 -2.2563 -0.7875
C -0.4420 1.8384 -1.3928
O 3.4330 3.7982 1.8090
H -1.6414 -4.5517 2.7274
C 0.9990 -0.0241 -2.2692
N -1.0558 -4.0782 2.0646
H 1.4434 -0.7472 -0.1145
C -1.3766 -0.2319 1.7716
C -1.3491 -1.9758 -0.8952
H 1.1562 -2.6932 -0.4720
H -2.2657 -0.3326 1.1592
H 0.3947 -2.1394 2.9649
H -1.5566 3.4311 -0.4869
H 1.5592 2.6083 -0.9087
H -1.5820 -0.5328 -2.4450
H -2.1483 -0.0009 -0.8956
H -0.9437 1.5596 -3.5248
H 0.6339 -1.9553 -2.8534
C -1.3565 2.0077 -2.6217
H -1.4740 3.0747 -2.8137
H -2.3505 1.5960 -2.4589
C -0.0516 0.3109 -1.1873
C 0.7808 2.7345 -1.6551
H 3.5427 3.6348 0.8729
H 0.4599 3.7768 -1.6311
H -0.9264 -2.6363 -1.6510
C -1.6117 -3.1043 1.3095
O -2.8086 -2.8818 1.2957
C 0.7986 -1.3574 2.3299
N 0.5678 -3.1462 0.2228
C -0.6217 -2.3030 0.4332
H 1.7486 -1.6949 1.9242
H 0.2624 -4.0081 -0.2173
O 2.3539 3.0863 3.7187
H -0.0576 -4.1816 2.0824
C -1.3284 -0.5269 -1.3830
H -2.1126 1.8484 0.0225
H -1.1110 0.8135 1.8764
H -0.6129 2.5218 0.6811
C 0.6190 -0.0952 0.1868
N 1.3409 -1.4496 -2.3361
H 1.2083 2.5525 -2.6408
H 1.9185 0.5073 -2.0245
H 2.2016 -1.5609 -2.8556